## Geometry and vibrations of CO[C@]12CC[C@H](CO)[C@]1(F)C[C@@H](C(=O)Nc1nnc(N)o1)[C@@H](O)C2, C14H21FN4O5 (calculated, isolated molecules, Å, at the energy minimum)

Frequencies (harmonic, cm-1): 17, 38, 58, 74, 85, 90, 110, 115, 132, 148, 167, 176, 206, 215, 227, 234, 248, 256, 267, 277, 289, 340, 359, 363, 376, 382, 403, 414, 441, 443, 449, 496, 517, 526, 534, 552, 576, 629, 656, 684, 690, 693, 698, 723, 735, 761, 792, 812, 870, 873, 887, 918, 944, 979, 981, 991, 996, 1016, 1021, 1052, 1068, 1073, 1080, 1100, 1101, 1122, 1132, 1138, 1141, 1160, 1170, 1185, 1200, 1217, 1229, 1236, 1238, 1254, 1263, 1267, 1280, 1281, 1294, 1309, 1326, 1338, 1364, 1366, 1383, 1396, 1397, 1424, 1435, 1449, 1450, 1469, 1474, 1486, 1498, 1507, 1511, 1523, 1532, 1544, 1617, 1657, 1731, 1752, 3006, 3017, 3054, 3062, 3063, 3065, 3072, 3074, 3080, 3081, 3100, 3110, 3122, 3125, 3133, 3154, 3574, 3606, 3682, 3777, 3858
Zero-point energy: 968.9 kJ/mol
Entropy at 298.15 K (vibrations below 60 cm^-1 counted as 60): 649.7 J/(mol K)
Rotational constants (GHz): 0.397, 0.165, 0.138

45
CO[C@]12CC[C@H](CO)[C@]1(F)C[C@@H](C(=O)Nc1nnc(N)o1)[C@@H](O)C2
C -2.132 -1.059 0.260
H -0.716 1.190 -0.365
H 0.124 -2.858 0.050
H 0.471 -1.039 2.465
C 3.268 -1.266 1.778
H -1.541 -2.880 1.878
C -3.353 1.111 0.044
C 2.264 1.760 -1.195
H 3.124 -0.787 -2.905
H 3.909 -1.963 1.234
O -4.413 1.643 -0.629
H -3.786 -0.665 -0.821
N -2.803 1.921 0.873
H 1.321 -3.047 1.324
F -0.079 -1.043 -1.568
N -5.382 3.755 -0.627
H 3.354 -2.455 -0.747
C 2.505 -1.877 -1.106
H 2.622 1.689 -0.166
C 1.757 0.412 -1.665
H 1.903 -2.525 -1.741
C -0.996 -0.457 1.051
H -5.479 4.590 -0.074
H 3.105 2.051 -1.833
H 3.827 -0.192 -1.410
C 0.735 -2.315 0.768
O 1.205 2.702 -1.313
H 1.475 3.521 -0.896
O -0.969 -2.427 2.506
C -0.114 0.487 0.204
C 1.626 -1.343 0.019
C 2.918 -0.599 -1.854
H 2.708 -1.820 2.534
C 0.778 -0.300 -0.723
H 0.503 1.076 0.878
N -3.548 3.122 0.779
H 1.223 0.579 -2.601
O 2.413 -0.545 0.915
C -0.164 -1.552 1.742
H -6.264 3.324 -0.849
C -4.454 2.898 -0.103
H 3.894 -0.530 2.275
O -2.293 -2.248 0.067
N -3.081 -0.193 -0.278
H -1.464 0.154 1.826